Computed bond lengths and angles (isolated molecules, atoms numbered as in the SMILES, hydrogens last):

C[C@](CCl)(C[C@H](N)N[C@H]1CCCCN1)[C@@H]1CCCCN1:

bond	length (Å)
C1-C2	1.534
C2-C3	1.528
C3-Cl4	1.796
C2-C5	1.539
C5-C6	1.534
C6-N7	1.458
C6-N8	1.460
N8-C9	1.450
C9-C10	1.527
C10-C11	1.526
C11-C12	1.524
C12-C13	1.520
C13-N14	1.457
C2-C15	1.545
C15-C16	1.531
C16-C17	1.529
C17-C18	1.524
C18-C19	1.525
C19-N20	1.462
N14-C9	1.452
N20-C15	1.466

angle	value (degrees)
C1-C2-C3	105.7
C1-C2-C5	109.5
C1-C2-C15	111.0
C3-C2-C5	112.3
C3-C2-C15	108.9
C5-C2-C15	109.3
C2-C3-Cl4	113.9
C2-C5-C6	116.6
C5-C6-N7	109.0
C5-C6-N8	109.2
N7-C6-N8	112.5
C6-N8-C9	115.9
N8-C9-C10	115.1
N8-C9-N14	107.0

C[C@](CCl)(C[C@H](N)N[C@@H]1CCCCN1)[C@H]1CCCCN1:

bond	length (Å)
C1-C2	1.526
C2-C3	1.528
C3-Cl4	1.801
C2-C5	1.554
C5-C6	1.530
C6-N7	1.462
C6-N8	1.465
N8-C9	1.443
C9-C10	1.526
C10-C11	1.525
C11-C12	1.524
C12-C13	1.524
C13-N14	1.464
C2-C15	1.555
C15-C16	1.533
C16-C17	1.527
C17-C18	1.524
C18-C19	1.526
C19-N20	1.459
N14-C9	1.475
N20-C15	1.464

angle	value (degrees)
C1-C2-C3	110.1
C1-C2-C5	110.3
C1-C2-C15	109.8
C3-C2-C5	107.0
C3-C2-C15	113.1
C5-C2-C15	106.4
C2-C3-Cl4	115.2
C2-C5-C6	118.7
C5-C6-N7	107.7
C5-C6-N8	112.2
N7-C6-N8	117.2
C6-N8-C9	119.9
N8-C9-C10	108.9
N8-C9-N14	114.0

C[C@H](CCl)[C@@]1(Oc2cnno2)NCC[C@H]1[N+](=O)[O-]:

bond	length (Å)
C1-C2	1.530
C2-C3	1.525
C3-Cl4	1.791
C2-C5	1.532
C5-O6	1.475
O6-C7	1.326
C7:C8	1.366
C8:N9	1.373
N9:N10	1.250
N10:O11	1.455
C5-N12	1.411
N12-C13	1.467
C13-C14	1.537
C14-C15	1.520
C15-N16	1.497
N16=O17	1.221
N16-O18	1.223
C15-C5	1.552
O11:C7	1.326

angle	value (degrees)
C1-C2-C3	107.6
C1-C2-C5	111.2
C3-C2-C5	113.9
C2-C3-Cl4	114.0
C2-C5-O6	108.4
C2-C5-N12	115.5
C2-C5-C15	115.4
O6-C5-N12	111.4
O6-C5-C15	99.2
N12-C5-C15	105.7
C5-O6-C7	121.5
O6-C7-C8	138.0
O6-C7-O11	112.6
C8-C7-O11	109.4

C[C@H](CCl)[C@@]1(Oc2cnno2)NCC[C@@H]1[N+](=O)[O-]:

bond	length (Å)
C1-C2	1.525
C2-C3	1.522
C3-Cl4	1.785
C2-C5	1.529
C5-O6	1.515
O6-C7	1.319
C7:C8	1.361
C8:N9	1.369
N9:N10	1.251
N10:O11	1.465
C5-N12	1.401
N12-C13	1.468
C13-C14	1.537
C14-C15	1.519
C15-N16	1.497
N16=O17	1.223
N16-O18	1.217
C15-C5	1.539
O11:C7	1.332

angle	value (degrees)
C1-C2-C3	111.8
C1-C2-C5	110.1
C3-C2-C5	110.7
C2-C3-Cl4	111.1
C2-C5-O6	102.6
C2-C5-N12	114.6
C2-C5-C15	119.2
O6-C5-N12	116.1
O6-C5-C15	103.9
N12-C5-C15	100.6
C5-O6-C7	120.1
O6-C7-C8	130.3
O6-C7-O11	120.2
C8-C7-O11	109.3

C[C@H](CCl)[C@H]1[C@@H](F)[C@H](CO)N([Si](C)(C)C)[C@H]2SC[C@H](OCN)[C@]12C:

bond	length (Å)
C1-C2	1.528
C2-C3	1.524
C3-Cl4	1.797
C2-C5	1.544
C5-C6	1.535
C6-F7	1.407
C6-C8	1.522
C8-C9	1.531
C9-O10	1.421
C8-N11	1.456
N11-Si12	1.741
Si12-C13	1.866
Si12-C14	1.868
Si12-C15	1.869
N11-C16	1.443
C16-S17	1.824
S17-C18	1.819
C18-C19	1.536
C19-O20	1.415
O20-C21	1.428
C21-N22	1.422
C19-C23	1.537
C23-C24	1.527
C23-C5	1.550
C23-C16	1.546

angle	value (degrees)
C1-C2-C3	109.3
C1-C2-C5	114.0
C3-C2-C5	112.2
C2-C3-Cl4	112.5
C2-C5-C6	109.3
C2-C5-C23	116.1
C6-C5-C23	111.2
C5-C6-F7	109.2
C5-C6-C8	117.1
F7-C6-C8	107.3
C6-C8-C9	110.8
C6-C8-N11	112.4
C9-C8-N11	113.0
C8-C9-O10	106.8

C[C@H](CCl)[C@@H]1[C@H](F)[C@H](CO)N([Si](C)(C)C)[C@H]2SC[C@@H](OCN)[C@]12C:

bond	length (Å)
C1-C2	1.528
C2-C3	1.524
C3-Cl4	1.796
C2-C5	1.544
C5-C6	1.521
C6-F7	1.410
C6-C8	1.538
C8-C9	1.522
C9-O10	1.420
C8-N11	1.466
N11-Si12	1.740
Si12-C13	1.868
Si12-C14	1.865
Si12-C15	1.869
N11-C16	1.439
C16-S17	1.822
S17-C18	1.824
C18-C19	1.548
C19-O20	1.412
O20-C21	1.429
C21-N22	1.430
C19-C23	1.533
C23-C24	1.528
C23-C5	1.570
C23-C16	1.542

angle	value (degrees)
C1-C2-C3	109.6
C1-C2-C5	113.7
C3-C2-C5	112.1
C2-C3-Cl4	112.5
C2-C5-C6	112.1
C2-C5-C23	116.2
C6-C5-C23	112.0
C5-C6-F7	108.9
C5-C6-C8	113.8
F7-C6-C8	111.0
C6-C8-C9	110.2
C6-C8-N11	112.7
C9-C8-N11	111.7
C8-C9-O10	107.3